Calculated conformers (gas phase, atoms numbered as in the SMILES, hydrogens last, ±0.1 kcal/mol)

CP(C)COCOC[C@@H]1CO1

conformer: shape, ΔE (kcal/mol)
- 1: C1-P2-C4-O5 50°; P2-C4-O5-C6 -178°; C4-O5-C6-O7 -64°; O5-C6-O7-C8 -74°; C6-O7-C8-C9 74°, 0.00
- 2: C1-P2-C4-O5 49°; P2-C4-O5-C6 176°; C4-O5-C6-O7 -67°; O5-C6-O7-C8 -64°; C6-O7-C8-C9 -175°, 0.35
- 3: C1-P2-C4-O5 -48°; P2-C4-O5-C6 -174°; C4-O5-C6-O7 67°; O5-C6-O7-C8 59°; C6-O7-C8-C9 65°, 0.50
- 4: C1-P2-C4-O5 51°; P2-C4-O5-C6 -171°; C4-O5-C6-O7 -67°; O5-C6-O7-C8 -80°; C6-O7-C8-C9 75°, 0.69
- 5: C1-P2-C4-O5 76°; P2-C4-O5-C6 82°; C4-O5-C6-O7 68°; O5-C6-O7-C8 65°; C6-O7-C8-C9 -178°, 1.27

CP(C)COCOCC=O

- 1: C1-P2-C4-O5 -51°; P2-C4-O5-C6 -174°; C4-O5-C6-O7 -75°; O5-C6-O7-C8 -67°; C6-O7-C8-C9 80°, 0.00
- 2: C1-P2-C4-O5 50°; P2-C4-O5-C6 175°; C4-O5-C6-O7 -68°; O5-C6-O7-C8 -64°; C6-O7-C8-C9 -179°, 0.54
- 3: C1-P2-C4-O5 -52°; P2-C4-O5-C6 -179°; C4-O5-C6-O7 -175°; O5-C6-O7-C8 63°; C6-O7-C8-C9 -81°, 1.71
- 4: C1-P2-C4-O5 -158°; P2-C4-O5-C6 -71°; C4-O5-C6-O7 72°; O5-C6-O7-C8 65°; C6-O7-C8-C9 -173°, 1.72
- 5: C1-P2-C4-O5 -71°; P2-C4-O5-C6 -174°; C4-O5-C6-O7 67°; O5-C6-O7-C8 64°; C6-O7-C8-C9 -179°, 3.06